Calculated enthalpies of homolysis of CC(=O)c1ccc2c(C(=O)O)c[nH]c2c1 (isolated molecules, 298.15 K, ±3 kJ/mol):

bond: radicals formed; enthalpy of homolysis (kJ/mol)
C-C: methyl radical ([CH3]) + O=[C]c1ccc2c(C(=O)O)c[nH]c2c1; 355.9
C-C: acetyl radical (C[C]=O) + O=C(O)c1c[nH]c2c[c]ccc12; 415.1
C-C: CC(=O)c1ccc2[c]c[nH]c2c1 + O=[C]O; 488.0
C-O: CC(=O)c1ccc2c([C]=O)c[nH]c2c1 + hydroxyl radical ([OH]); 456.5
C-H: [CH2]C(=O)c1ccc2c(C(=O)O)c[nH]c2c1 + hydrogen atom ([H]); 404.5
C-H: CC(=O)c1[c]cc2c(C(=O)O)c[nH]c2c1 + hydrogen atom ([H]); 469.3
C-H: CC(=O)c1c[c]c2c(C(=O)O)c[nH]c2c1 + hydrogen atom ([H]); 481.0
O-H: CC(=O)c1ccc2c(C([O])=O)c[nH]c2c1 + hydrogen atom ([H]); 460.4
C-H: CC(=O)c1ccc2c(C(=O)O)[c][nH]c2c1 + hydrogen atom ([H]); 503.6
N-H: CC(=O)c1ccc2c(c1)[N]C=C2C(=O)O + hydrogen atom ([H]); 403.0
C-H: CC(=O)c1[c]c2[nH]cc(C(=O)O)c2cc1 + hydrogen atom ([H]); 475.4